## Reaction enthalpies from bond strengths, computed (isolated molecules, 298.15 K, bond dissociation enthalpies in kcal/mol, ±0.5 kcal/mol)

NCc1cccs1 (2-aminomethylthiophene) + ClCl (chlorine) → NCc1ccc(Cl)s1 + Cl (hydrogen chloride): ΔH -25.4 kcal/mol
  broken: C-H in NCc1cccs1 (2-aminomethylthiophene) 117.3, Cl-Cl in ClCl (chlorine) 57.8
  formed: C-Cl in NCc1ccc(Cl)s1 97.5, H-Cl in Cl (hydrogen chloride) 103.0

CC(N)(C#N)CC#N + CCl (chloromethane) → C (methane) + N#CCC(N)(C#N)CCl: ΔH -1.8 kcal/mol
  broken: H-C in CC(N)(C#N)CC#N 103.4, C-Cl in CCl (chloromethane) 83.6
  formed: H-C in C (methane) 104.7, C-Cl in N#CCC(N)(C#N)CCl 84.1